## Conformers (computed, isolated molecules, atoms numbered as in the SMILES, hydrogens last, ±0.004 eV)

### OB(O)[C@H]1CNCN[C@@H](F)C1

| conformer | shape | ΔE (eV) |
| --- | --- | --- |
| 1 | H12-O1-B2-O3 0°; O1-B2-O3-H13 1°; O1-B2-C4-C5 13° | 0.000 |
| 2 | H12-O1-B2-O3 -179°; O1-B2-O3-H13 180°; O1-B2-C4-C5 76° | 0.008 |
| 3 | H12-O1-B2-O3 179°; O1-B2-O3-H13 179°; O1-B2-C4-C5 165° | 0.023 |
| 4 | H12-O1-B2-O3 -1°; O1-B2-O3-H13 2°; O1-B2-C4-C5 24° | 0.070 |
| 5 | H12-O1-B2-O3 -180°; O1-B2-O3-H13 -179°; O1-B2-C4-C5 -106° | 0.074 |

### OB(O)[C@H]1CO[C@H]2SCOC[C@H]21

| conformer | shape | ΔE (eV) |
| --- | --- | --- |
| 1 | H13-O1-B2-O3 -6°; O1-B2-O3-H14 166°; O1-B2-C4-C5 147°; O6 on C7 equatorial; C4 on C12 axial | 0.000 |
| 2 | H13-O1-B2-O3 167°; O1-B2-O3-H14 174°; O1-B2-C4-C5 -34°; O6 on C7 equatorial; C4 on C12 axial | 0.168 |
| 3 | H13-O1-B2-O3 179°; O1-B2-O3-H14 180°; O1-B2-C4-C5 176°; O6 on C7 axial; C4 on C12 equatorial | 0.231 |
| 4 | H13-O1-B2-O3 179°; O1-B2-O3-H14 -179°; O1-B2-C4-C5 -72° | 0.334 |
| 5 | H13-O1-B2-O3 -1°; O1-B2-O3-H14 0°; O1-B2-C4-C5 171° | 0.353 |

### OB(O)[C@H]1CO[C@H]2SCOC[C@@H]21

| conformer | shape | ΔE (eV) |
| --- | --- | --- |
| 1 | H13-O1-B2-O3 0°; O1-B2-O3-H14 179°; O1-B2-C4-C5 -56°; O6 on C7 equatorial; C4 on C12 equatorial | 0.000 |
| 2 | H13-O1-B2-O3 0°; O1-B2-O3-H14 1°; O1-B2-C4-C5 171°; O6 on C7 equatorial; C4 on C12 equatorial | 0.076 |
| 3 | H13-O1-B2-O3 1°; O1-B2-O3-H14 0°; O1-B2-C4-C5 -20°; O6 on C7 equatorial; C4 on C12 equatorial | 0.077 |
| 4 | H13-O1-B2-O3 0°; O1-B2-O3-H14 1°; O1-B2-C4-C5 -116°; O6 on C7 equatorial; C4 on C12 equatorial | 0.092 |
| 5 | H13-O1-B2-O3 180°; O1-B2-O3-H14 179°; O1-B2-C4-C5 125°; O6 on C7 equatorial; C4 on C12 equatorial | 0.102 |